# Electron affinities of radicals, computed (isolated molecules, 298.15 K, ±0.02 eV)

radical: anion; electron affinity (eV)
[CH2]C(=O)CNC(=O)OCC(N)=O: [CH2-]C(=O)CNC(=O)OCC(N)=O; 2.876
CC(=O)[CH]NC(=O)OCC(N)=O: CC(=O)[CH-]NC(=O)OCC(N)=O; 2.397
CC(=O)C[N]C(=O)OCC(N)=O: CC(=O)C[N-]C(=O)OCC(N)=O; 3.461
CC(=O)CNC(=O)O[CH]C(N)=O: CC(=O)CNC(=O)O[CH-]C(N)=O; 1.562
CC(=O)CNC(=O)OCC([NH])=O: CC(=O)CNC(=O)OCC([NH-])=O; 3.658